Electron affinities of radicals, calculated (gas phase, 298.15 K, ±0.02 eV)

| radical | anion | electron affinity (eV) |
| --- | --- | --- |
| CC1CC[N]CO1 | CC1CC[N-]CO1 | 1.238 |
| CS(=O)(=O)[C](N)CC(F)(F)F | CS(=O)(=O)[C-](N)CC(F)(F)F | 1.764 |
| Cc1ccc(C2COC(=O)[C]2C(C)(C)C)cc1 | Cc1ccc(C2COC(=O)[C-]2C(C)(C)C)cc1 | 1.901 |
| NC[C](O)C(=O)OC[N+](=O)[O-] | NC[C-](O)C(=O)OC[N+](=O)[O-] | 1.964 |
| COC(O)[CH]C#N | COC(O)[CH-]C#N | 2.038 |
| N#C[CH]C=CC(N)=O | N#C[CH-]C=CC(N)=O | 2.445 |
| [CH2]S(=O)(=O)C(N)CC(F)(F)F | [CH2-]S(=O)(=O)C(N)CC(F)(F)F | 2.599 |
| NCC([O])C(=O)OC[N+](=O)[O-] | NCC([O-])C(=O)OC[N+](=O)[O-] | 2.871 |
| COC([O])CC#N | COC([O-])CC#N | 3.073 |
| C#CC1([N]C(=O)c2ccccn2)CCCS1 | C#CC1([N-]C(=O)c2ccccn2)CCCS1 | 3.116 |
| N#CCC=CC([NH])=O | N#CCC=CC([NH-])=O | 3.231 |
| [C]#CC1(NC(=O)c2ccccn2)CCCS1 | [C-]#CC1(NC(=O)c2ccccn2)CCCS1 | 3.237 |
| [C]#Cc1coc(SC)n1 | [C-]#Cc1coc(SC)n1 | 3.237 |